Calculated reaction energies (isolated molecules, 298.15 K, from a machine-learned potential, ±0.8 kcal/mol)

reaction: type; ΔH (kcal/mol); Gibbs energy of reaction (kcal/mol); log10 K
- CC(C)(C)c1cc(C#N)ccn1 + chlorine (ClCl) = CC(C)(C)c1cc(C#N)cc(Cl)n1 + hydrogen chloride (Cl): chlorination of the aromatic ring; -30.2; -29.7; 21.7
- CC(C)(C)c1cc(C#N)ccn1 + methane (C) = ethane (CC) + CC(C)c1cc(C#N)ccn1: exchange of groups with methane; 4.3; 2.7; -2.0
- CC(C)(C)c1cc(C#N)ccn1 + water (O) = CC(C)(C)c1cc(C(N)=O)ccn1: addition of water to the C≡N bond; -18.3; -6.9; 5.0
- CC(C)(C)c1cc(C#N)ccn1 + chlorine (ClCl) = CC(C)(CCl)c1cc(C#N)ccn1 + hydrogen chloride (Cl): chlorination of a saturated carbon; -29.0; -28.3; 20.7
- CC(C)(C)c1cc(C#N)ccn1 + nitric acid (O[N+](=O)[O-]) = CC(C)(C)c1cc(C#N)cc([N+](=O)[O-])n1 + water (O): nitration of the aromatic ring with nitric acid; -27.3; -25.9; 19.0
- CC(C)(C)c1cc(C#N)ccn1 + chlorine (ClCl) = CC(C)(C)c1nccc(C#N)c1Cl + hydrogen chloride (Cl): chlorination of the aromatic ring; -22.5; -21.9; 16.1
- CC(C)(C)c1cc(C#N)ccn1 + nitric acid (O[N+](=O)[O-]) = CC(C)(C)c1cc(C#N)c([N+](=O)[O-])cn1 + water (O): nitration of the aromatic ring with nitric acid; -22.5; -21.1; 15.4
- CC(C)(C)c1cc(Cc2ccccc2)ccn1 + methane (C) = isobutane (CC(C)C) + Cc1cc(Cc2ccccc2)ccn1: exchange of groups with methane; 4.4; 1.1; -0.8
- CC(C)(C)c1cc(Cc2ccccc2)ccn1 + chlorine (ClCl) = CC(C)(CCl)c1cc(Cc2ccccc2)ccn1 + hydrogen chloride (Cl): chlorination of a saturated carbon; -29.6; -28.7; 21.1
- CC(C)(C)c1cc(Cc2ccccc2)ccn1 + nitric acid (O[N+](=O)[O-]) = CC(C)(C)c1nccc(Cc2ccccc2)c1[N+](=O)[O-] + water (O): nitration of the aromatic ring with nitric acid; -22.7; -21.2; 15.5
- CC(C)(C)c1cc(Cc2ccccc2)ccn1 + chlorine (ClCl) = CC(C)(C)c1cc(Cc2ccccc2)c(Cl)cn1 + hydrogen chloride (Cl): chlorination of the aromatic ring; -29.8; -29.3; 21.4
- CC(C)(C)c1cc(Cc2ccccc2)ccn1 + chlorine (ClCl) = CC(C)(C)c1cc(Cc2ccccc2)cc(Cl)n1 + hydrogen chloride (Cl): chlorination of the aromatic ring; -31.7; -31.0; 22.7
- CC(C)(C)c1cc(Cc2ccccc2)ccn1 + methane (C) = toluene (Cc1ccccc1) + Cc1ccnc(C(C)(C)C)c1: exchange of groups with methane; 2.6; -1.4; 1.1
- CC(C)(C)c1cc(Cc2ccccc2)ccn1 + nitric acid (O[N+](=O)[O-]) = CC(C)(C)c1cc(Cc2ccccc2)c([N+](=O)[O-])cn1 + water (O): nitration of the aromatic ring with nitric acid; -27.8; -26.2; 19.2
- CC(C)(C)c1cc(Cc2ccccc2)ccn1 + chlorine (ClCl) = CC(C)(C)c1cc(C(Cl)c2ccccc2)ccn1 + hydrogen chloride (Cl): chlorination of a saturated carbon; -27.6; -26.9; 19.7
- CC(C)(C)c1cc(F)ccn1 + chlorine (ClCl) = CC(C)(C)c1cc(F)cc(Cl)n1 + hydrogen chloride (Cl): chlorination of the aromatic ring; -30.6; -30.1; 22.1
- CC(C)(C)c1cc(F)ccn1 + nitric acid (O[N+](=O)[O-]) = CC(C)(C)c1cc(F)c([N+](=O)[O-])cn1 + water (O): nitration of the aromatic ring with nitric acid; -22.0; -20.8; 15.2
- CC(C)(C)c1cc(F)ccn1 + nitric acid (O[N+](=O)[O-]) = CC(C)(C)c1cc(F)cc([N+](=O)[O-])n1 + water (O): nitration of the aromatic ring with nitric acid; -28.5; -27.1; 19.8
- CC(C)(C)c1cc(F)ccn1 + chlorine (ClCl) = CC(C)(CCl)c1cc(F)ccn1 + hydrogen chloride (Cl): chlorination of a saturated carbon; -29.2; -28.5; 20.9
- CC(C)(C)c1cc(F)ccn1 + chlorine (ClCl) = CC(C)(C)c1cc(F)c(Cl)cn1 + hydrogen chloride (Cl): chlorination of the aromatic ring; -25.9; -25.5; 18.7
- CC(C)(C)c1cc(F)ccn1 + methane (C) = ethane (CC) + CC(C)c1cc(F)ccn1: exchange of groups with methane; 4.3; 2.7; -2.0